Calculated bond dissociation enthalpy by substituent (isolated molecules, 298.15 K, from a machine-learned potential, ±0.5 kcal/mol):

substituent     molecule                 product                           bond dissociation enthalpy (kcal/mol)
isopropyl       C#CCCC(CN)C(C)C          C#CCCC([CH]N)C(C)C + [H]          91.3
H               C#CCCCCN                 C#CCCC[CH]N + [H]                 91.8
isopropenyl     C#CCCC(CN)C(=C)C         C#CCCC([CH]N)C(=C)C + [H]         92.0
chloromethyl    C#CCCC(CN)CCl            C#CCCC([CH]N)CCl + [H]            92.0
phenoxy         C#CCCC(CN)Oc1ccccc1      C#CCCC([CH]N)Oc1ccccc1 + [H]      92.3
propynyl        C#CCCC(C#CC)CN           C#CCCC(C#CC)[CH]N + [H]           92.4
2-hydroxyethyl  C#CCCC(CN)CCO            C#CCCC([CH]N)CCO + [H]            93.0
4-cyanophenyl   C#CCCC(CN)c1ccc(C#N)cc1  C#CCCC([CH]N)c1ccc(C#N)cc1 + [H]  93.3
hydroxy         C#CCCC(O)CN              C#CCCC(O)[CH]N + [H]              94.2

substituent       molecule               product                        bond dissociation enthalpy (kcal/mol)
ethynyl           C#CCC(Cl)P(C)C         C#C[CH2] + CP(C)[CH]Cl         72.4
amino             CP(C)C(Cl)CN           CP(C)[CH]Cl + [CH2]N           78.4
trifluoromethoxy  CP(C)C(Cl)COC(F)(F)F   CP(C)[CH]Cl + [CH2]OC(F)(F)F   84.1
methyl            CCC(Cl)P(C)C           [CH2]C + CP(C)[CH]Cl           84.4
H                 CC(Cl)P(C)C            [CH3] + CP(C)[CH]Cl            85.1
propargyl         C#CCCC(Cl)P(C)C        C#CC[CH2] + CP(C)[CH]Cl        86.3
methylsulfonyl    CP(C)C(Cl)CS(C)(=O)=O  CP(C)[CH]Cl + [CH2]S(C)(=O)=O  86.6

substituent      molecule                  product                            bond dissociation enthalpy (kcal/mol)
benzyl           C#CCOC(=O)C(N)Cc1ccccc1   C#C[CH]OC(=O)C(N)Cc1ccccc1 + [H]   87.5
phenyl           C#CCOC(=O)C(N)c1ccccc1    C#C[CH]OC(=O)C(N)c1ccccc1 + [H]    87.8
hydroxymethyl    C#CCOC(=O)C(N)CO          C#C[CH]OC(=O)C(N)CO + [H]          87.8
acetamido        C#CCOC(=O)C(N)NC(C)=O     C#C[CH]OC(=O)C(N)NC(C)=O + [H]     87.9
methoxycarbonyl  C#CCOC(=O)C(N)C(=O)OC     C#C[CH]OC(=O)C(N)C(=O)OC + [H]     88.0
hydroxy          C#CCOC(=O)C(N)O           C#C[CH]OC(=O)C(N)O + [H]           88.0
bromo            C#CCOC(=O)C(N)Br          C#C[CH]OC(=O)C(N)Br + [H]          88.1
trifluoromethyl  C#CCOC(=O)C(N)C(F)(F)F    C#C[CH]OC(=O)C(N)C(F)(F)F + [H]    88.2
vinyl            C#CCOC(=O)C(N)C=C         C#C[CH]OC(=O)C(N)C=C + [H]         88.3
methylsulfonyl   C#CCOC(=O)C(N)S(C)(=O)=O  C#C[CH]OC(=O)C(N)S(C)(=O)=O + [H]  88.5
mercapto         C#CCOC(=O)C(N)S           C#C[CH]OC(=O)C(N)S + [H]           88.6
cyano            C#CCOC(=O)C(N)C#N         C#C[CH]OC(=O)C(N)C#N + [H]         88.7